## Bonds broken and formed, calculated (gas phase, 298.15 K, bond dissociation enthalpies in kcal/mol, ±0.5 kcal/mol)

C=COCC(=C)CC#N + ClCl (chlorine) → N#CCCl + C=COCC(=C)Cl: ΔH -14.3 kcal/mol
  broken: C-C in C=COCC(=C)CC#N 93.9, Cl-Cl in ClCl (chlorine) 57.8
  formed: C-Cl in N#CCCl 71.1, C-Cl in C=COCC(=C)Cl 94.9

CCc1ccc(O)nn1 + N (ammonia) → NO (hydroxylamine) + CCc1cccnn1: ΔH 50.1 kcal/mol
  broken: O-C in CCc1ccc(O)nn1 115.3, N-H in N (ammonia) 107.2
  formed: O-N in NO (hydroxylamine) 63.6, C-H in CCc1cccnn1 108.8

C=CCCCCCBr + BrBr (bromine) → Br (hydrogen bromide) + C=CCCC(Br)CCBr: ΔH -13.2 kcal/mol
  broken: H-C in C=CCCCCCBr 99.1, Br-Br in BrBr (bromine) 46.0
  formed: H-Br in Br (hydrogen bromide) 87.2, C-Br in C=CCCC(Br)CCBr 71.1

C=CC(N)=O + CCl (chloromethane) → CC=CC(N)=O + Cl (hydrogen chloride): ΔH -10.9 kcal/mol
  broken: C-H in C=CC(N)=O 110.9, C-Cl in CCl (chloromethane) 83.6
  formed: C-C in CC=CC(N)=O 102.4, H-Cl in Cl (hydrogen chloride) 103.0